Proton affinities of CC(=O)CSCc1ccccc1 (computed, isolated molecules, 298.15 K, ±0.5 kcal/mol):

ion formed: atom | proton affinity (kcal/mol)
- CC(=[OH+])CSCc1ccccc1: O | 207.9
- CC(=O)C[SH+]Cc1ccccc1: S | 206.3